## Proton affinities of N#CCCC(Br)Oc1ccccc1 (computed, gas phase, 298.15 K, ±0.6 kcal/mol)

ion formed: atom | proton affinity (kcal/mol)
- [NH+]#CCCC(Br)Oc1ccccc1: N | 193.4
- N#CCCC(Br)[OH+]c1ccccc1: O | 188.8